# Conformers of C=CC[C@@H](Br)CC, calculated (isolated molecules, atoms numbered as in the SMILES, hydrogens last, ±0.1 kcal/mol)

| conformer | shape | ΔE (kcal/mol) |
| --- | --- | --- |
| 1 | C1-C2-C3-C4 115°; C2-C3-C4-Br5 64°; C3-C4-C6-C7 174° | 0.00 |
| 2 | C1-C2-C3-C4 119°; C2-C3-C4-Br5 170°; C3-C4-C6-C7 172° | 0.06 |
| 3 | C1-C2-C3-C4 -121°; C2-C3-C4-Br5 -69°; C3-C4-C6-C7 61° | 0.26 |
| 4 | C1-C2-C3-C4 121°; C2-C3-C4-Br5 175°; C3-C4-C6-C7 -55° | 0.33 |
| 5 | C1-C2-C3-C4 -109°; C2-C3-C4-Br5 172°; C3-C4-C6-C7 175° | 0.47 |